Isomers (computed, isolated molecules, 298.15 K):

**C4H3FN2O (±0.18 kcal/mol)**

isomer,relative enthalpy (kcal/mol)
N#C[C@@H]1NC(=O)[C@@H]1F,1.0
N#C[C@@H]1NC(=O)[C@H]1F,0.0

**C6H7F2NOS (±0.5 kcal/mol)**

isomer,relative enthalpy (kcal/mol)
N#CCCC(=O)SCC(F)F,0.0
N#CCCSC(=O)CC(F)F,0.3
CCOc1cnc(C(F)F)s1,15.5

**C7H11N (±0.4 kcal/mol)**

isomer,relative enthalpy (kcal/mol)
CCc1cc[nH]c1C,0.0
C#CN1CC(CC)C1,67.9
CCn1ccc(C)c1,5.0
C=C[C@@]12C[C@@H]1CCN2,36.4

**C11H15NO2S (±0.7 kcal/mol)**

isomer,relative enthalpy (kcal/mol)
CC(C)CSCc1ccc([N+](=O)[O-])cc1,58.1
C=CCS(=O)(=O)NCCc1ccccc1,18.5
O=S(=O)(Cc1ccccc1)NCC1CC1,24.1
CS(=O)(=O)[C@@H]1CCN(c2ccccc2)C1,11.6
C=CCNS(=O)(=O)CCc1ccccc1,17.8
COc1ccc(CSCNC(C)=O)cc1,0.0